Computed enthalpies of isomers (isolated molecules, 298.15 K)

C12H14OSi (±0.2 kcal/mol)

{"isomer": "C=C/C=C(\\[SiH3])C(=O)Cc1ccccc1", "enthalpy_above_the_lowest_of_these_kcal_per_mol": 0.0}
{"isomer": "C=C/C=C(/[SiH3])C(=O)Cc1ccccc1", "enthalpy_above_the_lowest_of_these_kcal_per_mol": 2.7}

C5H12N2O (±0.18 kcal/mol)

{"isomer": "COC/N=C\\CCN", "enthalpy_above_the_lowest_of_these_kcal_per_mol": 4.3}
{"isomer": "COC/N=C/CCN", "enthalpy_above_the_lowest_of_these_kcal_per_mol": 0.0}

C6H12F2N2S (±0.5 kcal/mol)

{"isomer": "CN(CC(F)F)[C@H]1NCCS1", "enthalpy_above_the_lowest_of_these_kcal_per_mol": 0.0}
{"isomer": "CN(C)[C@H]1NSC[C@H]1C(F)F", "enthalpy_above_the_lowest_of_these_kcal_per_mol": 7.2}

C12H19NO2Si (±0.7 kcal/mol)

{"isomer": "C[Si](C)(C)CNC(=O)COc1ccccc1", "enthalpy_above_the_lowest_of_these_kcal_per_mol": 20.9}
{"isomer": "C[Si](C)(C)[C@H](Cc1ccc(N)cc1)C(=O)O", "enthalpy_above_the_lowest_of_these_kcal_per_mol": 0.0}
{"isomer": "C[Si](C)(C)CC(=O)OCc1ccc(N)cc1", "enthalpy_above_the_lowest_of_these_kcal_per_mol": 8.2}
{"isomer": "C[Si](C)(C)COC(=N)COc1ccccc1", "enthalpy_above_the_lowest_of_these_kcal_per_mol": 41.2}
{"isomer": "C[Si](C)(C)CC(=O)[C@H](O)c1ccc(N)cc1", "enthalpy_above_the_lowest_of_these_kcal_per_mol": 15.2}

C4H6FN5O2 (±0.5 kcal/mol)

{"isomer": "NC(=O)CNNc1nonc1F", "enthalpy_above_the_lowest_of_these_kcal_per_mol": 47.0}
{"isomer": "COC(=O)N(N)c1n[nH]c(F)n1", "enthalpy_above_the_lowest_of_these_kcal_per_mol": 0.0}

C16H14FN3O2 (±0.3 kcal/mol)

{"isomer": "COC#Cc1ccc(/N=C\\c2cc(O)c(NN)cc2F)cc1", "enthalpy_above_the_lowest_of_these_kcal_per_mol": 4.5}
{"isomer": "COC#Cc1ccc(/N=C/c2cc(O)c(NN)cc2F)cc1", "enthalpy_above_the_lowest_of_these_kcal_per_mol": 0.0}